Reaction enthalpies from bond strengths, calculated (gas phase, 298.15 K, bond dissociation enthalpies in kcal/mol, ±0.5 kcal/mol)

CC(=O)CC(=O)C(=O)O + Cl (hydrogen chloride) → O=C(O)C(=O)Cl + CC(C)=O (acetone): ΔH 6.9 kcal/mol
  broken: C-C in CC(=O)CC(=O)C(=O)O 81.1, Cl-H in Cl (hydrogen chloride) 103.0
  formed: C-Cl in O=C(O)C(=O)Cl 80.8, C-H in CC(C)=O (acetone) 96.4